Bond strengths (calculated, gas phase, 298.15 K, some bonds left out, ±0.5 kcal/mol)

**Cc1ccc(N)cc1**

bond	radicals formed	bond dissociation enthalpy (kcal/mol)
C-H	[CH2]c1ccc(N)cc1 + hydrogen atom, [H]	88.3
N-H	Cc1ccc([NH])cc1 + hydrogen atom, [H]	89.7
C-C	methyl radical, [CH3] + Nc1cc[c]cc1	103.5
C-N	Cc1cc[c]cc1 + amino radical, [NH2]	103.7
C-H	Cc1[c]cc(N)cc1 + hydrogen atom, [H]	112.3
C-H	Cc1c[c]c(N)cc1 + hydrogen atom, [H]	113.0

**CC(=O)N1C=CC=CC1**

bond	radicals formed	bond dissociation enthalpy (kcal/mol)
C-H	CC(=O)N1[CH]C=CC=C1 + hydrogen atom, [H]	68.8
C-N	acetyl radical, C[C]=O + C1=CC[N]C=C1	71.5
C-C	methyl radical, [CH3] + O=[C]N1C=CC=CC1	87.4
C-H	[CH2]C(=O)N1C=CC=CC1 + hydrogen atom, [H]	98.5
C-H	CC(=O)N1[C]=CC=CC1 + hydrogen atom, [H]	109.1
C-H	CC(=O)N1C=C[C]=CC1 + hydrogen atom, [H]	112.4
C-H	CC(=O)N1C=[C]C=CC1 + hydrogen atom, [H]	115.5

**COOCOC(C)=O**

bond	radicals formed	bond dissociation enthalpy (kcal/mol)
O-O	methoxy radical, C[O] + CC(=O)OC[O]	37.2
C-O	methyl radical, [CH3] + CC(=O)OCO[O]	70.4
C-O	CO[O] + [CH2]OC(C)=O	71.7
C-C	COOCO[C]=O + methyl radical, [CH3]	93.4
C-O	COOC[O] + acetyl radical, C[C]=O	97.1
C-H	[CH2]C(=O)OCOOC + hydrogen atom, [H]	98.5

**CN(CN)C(=O)CC=O**

bond	radicals formed	bond dissociation enthalpy (kcal/mol)
C-C	CN([C]=O)CN + [CH2]C=O	77.8
C-C	[CH2]C(=O)N(C)CN + formyl radical, [CH]=O	79.6
C-N	[CH2]N(C)C(=O)CC=O + amino radical, [NH2]	81.5
C-N	C[N]C(=O)CC=O + [CH2]N	86.8
C-H	CN(CN)C(=O)C[C]=O + hydrogen atom, [H]	89.4
C-N	methyl radical, [CH3] + NC[N]C(=O)CC=O	90.2
C-H	CN([CH]N)C(=O)CC=O + hydrogen atom, [H]	90.8
C-H	CN(CN)C(=O)[CH]C=O + hydrogen atom, [H]	91.0
C-N	C[N]CN + O=[C]CC=O	92.1
C-H	[CH2]N(CN)C(=O)CC=O + hydrogen atom, [H]	92.6
N-H	CN(C[NH])C(=O)CC=O + hydrogen atom, [H]	101.5

**O=C1C=C(CF)C(=O)O1**

bond	radicals formed	bond dissociation enthalpy (kcal/mol)
C-H	O=C1C=C([CH]F)C(=O)O1 + hydrogen atom, [H]	83.7
C-F	[CH2]C1=CC(=O)OC1=O + fluorine atom, [F]	95.1
C-C	O=C1[C]=CC(=O)O1 + [CH2]F	110.9
C-H	O=C1[C]=C(CF)C(=O)O1 + hydrogen atom, [H]	120.3

**mercaptocyclohexane, SC1CCCCC1**

bond	radicals formed	bond dissociation enthalpy (kcal/mol)
C-S	sulfanyl radical, [SH] + [CH]1CCCCC1	75.1
S-H	[S]C1CCCCC1 + hydrogen atom, [H]	87.7
C-H	S[C]1CCCCC1 + hydrogen atom, [H]	93.3
C-H	SC1[CH]CCCC1 + hydrogen atom, [H]	98.8
C-H	SC1C[CH]CCC1 + hydrogen atom, [H]	99.0
C-H	SC1CC[CH]CC1 + hydrogen atom, [H]	99.2

**C=CCCCCC(C)=O**

bond	radicals formed	bond dissociation enthalpy (kcal/mol)
C-C	allyl radical, [CH2]C=C + [CH2]CCC(C)=O	74.7
C-C	[CH2]CCCC=C + acetyl radical, C[C]=O	83.9
C-C	[CH2]CCC=C + [CH2]C(C)=O	84.1
C-C	C=CCCCC[C]=O + methyl radical, [CH3]	84.5
C-H	C=C[CH]CCCC(C)=O + hydrogen atom, [H]	85.2
C-C	[CH2]CC=C + [CH2]CC(C)=O	89.4
C-H	C=CCCC[CH]C(C)=O + hydrogen atom, [H]	91.9
C-H	[CH2]C(=O)CCCCC=C + hydrogen atom, [H]	96.9
C-H	C=CCC[CH]CC(C)=O + hydrogen atom, [H]	98.8
C-H	C=CC[CH]CCC(C)=O + hydrogen atom, [H]	99.3
C-C	vinyl radical, [CH]=C + [CH2]CCCC(C)=O	100.2
C-H	C=[C]CCCCC(C)=O + hydrogen atom, [H]	107.9
C-H	[CH]=CCCCCC(C)=O + hydrogen atom, [H]	111.1

**O=C(O)C1=NOCC1**

bond	radicals formed	bond dissociation enthalpy (kcal/mol)
C-H	O=C(O)C1=NOC[CH]1 + hydrogen atom, [H]	84.4
C-H	O=C(O)C1=NO[CH]C1 + hydrogen atom, [H]	94.4
C-C	O=[C]O + [C]1=NOCC1	105.2
C-O	O=[C]C1=NOCC1 + hydroxyl radical, [OH]	109.5
O-H	[O]C(=O)C1=NOCC1 + hydrogen atom, [H]	111.9